Distorted molecules, computed positions (Å) and forces (eV/Å, ±0.009). Atoms in the order of the SMILES, hydrogens last

## C[C@H](OO)C(=O)O

Energy above the relaxed shape: 0.259 eV

atom x y z Fx Fy Fz
C1 -0.778 0.583 -1.309 -1.464 0.533 1.982
C2 -0.444 0.068 0.129 -1.730 -0.706 -1.491
O3 -0.503 1.187 0.955 -0.144 -0.255 0.027
O4 -0.415 0.679 2.305 2.358 0.158 0.305
C5 0.911 -0.578 0.134 0.585 0.419 1.726
O6 1.826 -0.181 0.836 -0.434 -0.432 -0.881
O7 0.947 -1.681 -0.606 0.022 -0.111 -0.398
H8 -0.828 -0.224 -1.985 0.269 -0.903 -0.777
H9 -0.050 1.319 -1.588 0.193 0.376 -0.328
H10 -1.816 1.014 -1.264 1.156 -0.119 -0.060
H11 -1.231 -0.722 0.414 1.173 1.116 -0.187
H12 0.605 0.666 2.381 -2.128 -0.069 -0.009
H13 1.831 -2.058 -0.544 0.145 -0.007 0.092

## O=C1[C@H](CO)CC[C@@H]1[N+](=O)[O-]

Energy above the relaxed shape: 0.318 eV

atom x y z Fx Fy Fz
O1 1.877 0.789 0.780 4.281 1.079 0.483
C2 0.807 0.381 0.616 -4.461 -0.661 -0.502
C3 0.329 -0.967 0.126 0.726 -1.127 0.494
C4 1.259 -1.520 -0.940 0.087 -0.212 -0.683
O5 2.555 -1.803 -0.442 -0.093 0.721 0.045
C6 -1.106 -0.745 -0.323 -0.983 -2.485 2.694
C7 -1.628 0.306 0.643 0.570 0.658 -0.138
C8 -0.452 1.263 0.853 -0.311 0.120 0.316
N9 -0.467 2.333 -0.192 -0.150 0.902 0.838
O10 -0.701 3.484 0.187 0.159 -0.795 -0.368
O11 -0.266 1.994 -1.345 0.046 -0.132 -0.230
H12 0.404 -1.661 1.016 -0.282 0.643 -0.758
H13 1.275 -0.801 -1.792 0.141 -0.413 0.442
H14 0.889 -2.482 -1.322 -0.081 0.353 0.110
H15 2.902 -0.954 -0.125 0.022 -0.401 -0.043
H16 -1.166 -0.452 -1.313 -0.045 0.725 -1.898
H17 -1.739 -1.686 -0.187 0.948 1.095 -0.391
H18 -2.490 0.817 0.274 -0.623 0.358 -0.201
H19 -1.877 -0.098 1.614 -0.025 -0.336 0.171
H20 -0.442 1.770 1.824 0.072 -0.091 -0.381